Enthalpies of homolysis of FCCCC(S)Br, calculated (isolated molecules, 298.15 K, ±1.8 kJ/mol)

bond: radicals formed | enthalpy of homolysis (kJ/mol)
C-Br: FCCC[CH]S + [Br] | 265
C-S: FCCC[CH]Br + [SH] | 299
C-C: [CH2]CCF + S[CH]Br | 353
S-H: FCCCC([S])Br + [H] | 367
C-C: [CH2]CF + [CH2]C(S)Br | 372
C-C: [CH2]F + [CH2]CC(S)Br | 387
C-H: FCCC[C](S)Br + [H] | 388
C-H: FCC[CH]C(S)Br + [H] | 407
C-H: F[CH]CCC(S)Br + [H] | 415
C-H: FC[CH]CC(S)Br + [H] | 418
C-F: [F] + [CH2]CCC(S)Br | 472